# Calculated conformers (isolated molecules, atoms numbered as in the SMILES, hydrogens last, ±0.004 eV)

## N#CC[C@@H]1C[C@@H]1[N+](=O)[O-]

conformer: shape, ΔE (eV)
1: C2-C3-C4-C5 -85°; C5-C6-N7-O8 161°, 0.000
2: C2-C3-C4-C5 155°; C5-C6-N7-O8 -22°, 0.010

## N#CC[C@@H]1C[C@@H]1c1ccc(N)cc1

1: C2-C3-C4-C5 158°; C5-C6-C7-C8 35°; C9-C10-N11-H22 -156°, 0.000
2: C2-C3-C4-C5 -84°; C5-C6-C7-C8 32°; C9-C10-N11-H22 26°, 0.025
3: C2-C3-C4-C5 -83°; C5-C6-C7-C8 -148°; C9-C10-N11-H22 27°, 0.025
4: C2-C3-C4-C5 -81°; C5-C6-C7-C8 26°; C9-C10-N11-H22 -27°, 0.026

## N#CC[C@@H]1C[C@@H]1c1ccc([N+](=O)[O-])cc1

1: C2-C3-C4-C5 156°; C5-C6-C7-C8 -147°; C9-C10-N11-O12 -179°, 0.000
2: C2-C3-C4-C5 -82°; C5-C6-C7-C8 -154°; C9-C10-N11-O12 -179°, 0.035
3: C2-C3-C4-C5 17°; C5-C6-C7-C8 -145°; C9-C10-N11-O12 -177°, 0.062